# Electron affinities of radicals, calculated (gas phase, 298.15 K, ±2 kJ/mol)

| radical | anion | electron affinity (kJ/mol) |
| --- | --- | --- |
| [NH]Cc1ccc2c(N)c[nH]c2c1 | [NH-]Cc1ccc2c(N)c[nH]c2c1 | 95 |
| [NH]c1c[nH]c2cc(CN)ccc12 | [NH-]c1c[nH]c2cc(CN)ccc12 | 106 |
| NCc1ccc2c(c1)[N]C=C2N | NCc1ccc2c(N)c[n-]c2c1 | 187 |
| [N-]=[N+]=NC=CCC[O] | [N-]=[N+]=NC=CCC[O-] | 212 |
| [C]#CC(CCC=C)C[N+](=O)[O-] | [C-]#CC(CCC=C)C[N+](=O)[O-] | 339 |